Conformers (computed, gas phase, atoms numbered as in the SMILES, hydrogens last, ±0.1 kcal/mol)

CNc1ccnc(CCCc2c(Nc3cncs3)nsc2S)c1

conformer	shape	energy above the lowest (kcal/mol)
1	C1-N2-C3-C4 -170°; N6-C7-C8-C9 -15°; C7-C8-C9-C10 -65°; C8-C9-C10-C11 162°; C9-C10-C11-C12 -67°; hydrogen bond N13-H···N6 1.96 Å	0.00
2	C1-N2-C3-C4 172°; N6-C7-C8-C9 -124°; C7-C8-C9-C10 73°; C8-C9-C10-C11 -62°; C9-C10-C11-C12 -71°	0.60
3	C1-N2-C3-C4 -14°; N6-C7-C8-C9 42°; C7-C8-C9-C10 51°; C8-C9-C10-C11 38°; C9-C10-C11-C12 -114°	2.72
4	C1-N2-C3-C4 19°; N6-C7-C8-C9 -119°; C7-C8-C9-C10 58°; C8-C9-C10-C11 -77°; C9-C10-C11-C12 114°; hydrogen bond N13-H···N6 2.30 Å	3.48
5	C1-N2-C3-C4 -169°; N6-C7-C8-C9 -83°; C7-C8-C9-C10 76°; C8-C9-C10-C11 68°; C9-C10-C11-C12 72°	4.27

CN(C)C(=O)OC[C@H]1[C@H](O)CCCN1COC1CCCCC1

conformer	shape	energy above the lowest (kcal/mol)
1	C1-N2-C4-O5 165°; N2-C4-O6-C7 172°; C4-O6-C7-C8 -153°; O6-C7-C8-C9 -48°; C8-C9-O10-H33 73°; C7 on C8 equatorial; O10 on C9 equatorial; C15 on N14 axial; O16 on C17 axial	0.00
2	C1-N2-C4-O5 174°; N2-C4-O6-C7 -178°; C4-O6-C7-C8 172°; O6-C7-C8-C9 65°; C8-C9-O10-H33 38°; C7 on C8 equatorial; O10 on C9 equatorial; C15 on N14 axial; O16 on C17 axial	1.97
3	C1-N2-C4-O5 8°; N2-C4-O6-C7 -175°; C4-O6-C7-C8 -105°; O6-C7-C8-C9 89°; C8-C9-O10-H33 69°; C7 on C8 equatorial; O10 on C9 equatorial; C15 on N14 axial; O16 on C17 equatorial; hydrogen bond O10-H···O5 1.88 Å	2.21
4	C1-N2-C4-O5 -160°; N2-C4-O6-C7 -166°; C4-O6-C7-C8 114°; O6-C7-C8-C9 -178°; C8-C9-O10-H33 78°; C7 on C8 equatorial; O10 on C9 equatorial; C15 on N14 axial; O16 on C17 equatorial	3.59
5	C1-N2-C4-O5 177°; N2-C4-O6-C7 -174°; C4-O6-C7-C8 -176°; O6-C7-C8-C9 -45°; C8-C9-O10-H33 -76°; C7 on C8 equatorial; O10 on C9 equatorial; C15 on N14 axial; O16 on C17 axial	4.19

C[C@H]1NCCC[C@]1(F)[Si](C)(C)C

conformer	shape	energy above the lowest (kcal/mol)
1	C6-C7-Si9-C10 -84°; C1 on C2 equatorial; F8 on C7 axial; Si9 on C7 equatorial	0.00
2	C6-C7-Si9-C10 152°; C1 on C2 equatorial; F8 on C7 axial; Si9 on C7 equatorial	1.49
3	C6-C7-Si9-C10 179°; C1 on C2 axial; F8 on C7 equatorial; Si9 on C7 axial	2.23
4	C6-C7-Si9-C10 158°; C1 on C2 axial; F8 on C7 equatorial; Si9 on C7 axial	3.06
5	C6-C7-Si9-C10 41°	5.47

C[C@H]1NCCC[C@@]1(F)[Si](C)(C)C

conformer	shape	energy above the lowest (kcal/mol)
1	C6-C7-Si9-C10 -152°; C1 on C2 equatorial; F8 on C7 equatorial; Si9 on C7 axial	0.00
2	C6-C7-Si9-C10 172°; C1 on C2 axial; F8 on C7 axial; Si9 on C7 equatorial	0.32
3	C6-C7-Si9-C10 49°; C1 on C2 axial; F8 on C7 axial; Si9 on C7 equatorial	2.99
4	C6-C7-Si9-C10 71°	5.02
5	C6-C7-Si9-C10 50°	6.44

CCC[C@]12CCSC[C@H]1[C@@H](S(N)(=O)=O)[C@H]2C(F)F

conformer	shape	energy above the lowest (kcal/mol)
1	C1-C2-C3-C4 180°; C2-C3-C4-C5 177°; C9-C10-S11-N12 -177°; C10-S11-N12-H34 132°; C10-C15-C16-F17 -72°	0.00
2	C1-C2-C3-C4 -62°; C2-C3-C4-C5 -51°; C9-C10-S11-N12 -178°; C10-S11-N12-H34 -100°; C10-C15-C16-F17 -74°	0.57
3	C1-C2-C3-C4 -63°; C2-C3-C4-C5 -51°; C9-C10-S11-N12 -179°; C10-S11-N12-H34 70°; C10-C15-C16-F17 -73°	0.83
4	C1-C2-C3-C4 102°; C2-C3-C4-C5 -60°; C9-C10-S11-N12 -178°; C10-S11-N12-H34 130°; C10-C15-C16-F17 -72°	1.02
5	C1-C2-C3-C4 -171°; C2-C3-C4-C5 -60°; C9-C10-S11-N12 -57°; C10-S11-N12-H34 -114°; C10-C15-C16-F17 -74°	1.87

CC(=O)OCNC(=O)c1cccc(S)c1

conformer	shape	energy above the lowest (kcal/mol)
1	C1-C2-O4-C5 180°; C2-O4-C5-N6 -68°; O4-C5-N6-C7 -87°; C5-N6-C7-O8 -6°; N6-C7-C9-C10 18°	0.00
2	C1-C2-O4-C5 180°; C2-O4-C5-N6 -67°; O4-C5-N6-C7 -93°; C5-N6-C7-O8 -9°; N6-C7-C9-C10 -23°	0.03
3	C1-C2-O4-C5 -180°; C2-O4-C5-N6 -66°; O4-C5-N6-C7 -93°; C5-N6-C7-O8 -8°; N6-C7-C9-C10 156°	0.39
4	C1-C2-O4-C5 180°; C2-O4-C5-N6 -67°; O4-C5-N6-C7 -86°; C5-N6-C7-O8 -7°; N6-C7-C9-C10 -159°	0.45
5	C1-C2-O4-C5 -180°; C2-O4-C5-N6 66°; O4-C5-N6-C7 94°; C5-N6-C7-O8 10°; N6-C7-C9-C10 -154°	0.51